## Calculated conformers (gas phase, atoms numbered as in the SMILES, hydrogens last, ±0.1 kcal/mol)

### OC[C@@H]1CC[C@@H](c2ccccc2)CC1

conformer: shape | ΔE (kcal/mol)
1: H15-O1-C2-C3 -179°; O1-C2-C3-C4 -61°; C5-C6-C7-C8 -118°; C2 on C3 equatorial; C7 on C6 equatorial | 0.00
2: H15-O1-C2-C3 -69°; O1-C2-C3-C4 -173°; C5-C6-C7-C8 -118°; C2 on C3 equatorial; C7 on C6 equatorial | 0.08
3: H15-O1-C2-C3 -71°; O1-C2-C3-C4 64°; C5-C6-C7-C8 -118°; C2 on C3 equatorial; C7 on C6 equatorial | 0.43
4: H15-O1-C2-C3 62°; O1-C2-C3-C4 -174°; C5-C6-C7-C8 -108° | 6.61
5: H15-O1-C2-C3 -179°; O1-C2-C3-C4 -171°; C5-C6-C7-C8 -110° | 6.63

### C[C@H](C(F)(F)F)S(=O)(=O)c1cnc(OC(F)(F)F)[nH]1

1: C1-C2-C3-F4 47°; C1-C2-S7-O8 -61°; C2-S7-C10-C11 -91°; N12-C13-O14-C15 -2°; C13-O14-C15-F16 -61° | 0.00
2: C1-C2-C3-F4 68°; C1-C2-S7-O8 -56°; C2-S7-C10-C11 82°; N12-C13-O14-C15 -5°; C13-O14-C15-F16 -60° | 0.02
3: C1-C2-C3-F4 -67°; C1-C2-S7-O8 173°; C2-S7-C10-C11 -86°; N12-C13-O14-C15 3°; C13-O14-C15-F16 179° | 0.04
4: C1-C2-C3-F4 48°; C1-C2-S7-O8 -65°; C2-S7-C10-C11 83°; N12-C13-O14-C15 -1°; C13-O14-C15-F16 62° | 0.89
5: C1-C2-C3-F4 50°; C1-C2-S7-O8 171°; C2-S7-C10-C11 -87°; N12-C13-O14-C15 121°; C13-O14-C15-F16 68° | 1.11

### CP(C)[C@H]1[C@H]2CCNC[C@H]2CC[C@@H]1NN

1: C1-P2-C4-C5 52°; C12-C13-N14-N15 -55°; C13-N14-N15-H38 90°; P2 on C4 equatorial; C6 on C5 axial; C9 on C10 equatorial; N14 on C13 equatorial; C4 on C5 equatorial; C11 on C10 axial | 0.00
2: C1-P2-C4-C5 156°; C12-C13-N14-N15 -56°; C13-N14-N15-H38 -85°; P2 on C4 equatorial; C6 on C5 axial; C9 on C10 equatorial; N14 on C13 equatorial; C4 on C5 equatorial; C11 on C10 axial | 1.31
3: C1-P2-C4-C5 -76°; C12-C13-N14-N15 77°; C13-N14-N15-H38 -86°; P2 on C4 equatorial; C6 on C5 axial; C9 on C10 equatorial; N14 on C13 equatorial; C4 on C5 equatorial; C11 on C10 axial | 2.63
4: C1-P2-C4-C5 -77°; C12-C13-N14-N15 -60°; C13-N14-N15-H38 100°; P2 on C4 equatorial; C6 on C5 axial; C9 on C10 equatorial; N14 on C13 equatorial; C4 on C5 equatorial; C11 on C10 axial | 2.79
5: C1-P2-C4-C5 151°; C12-C13-N14-N15 78°; C13-N14-N15-H38 -176°; P2 on C4 equatorial; C6 on C5 axial; C9 on C10 equatorial; N14 on C13 equatorial; C4 on C5 equatorial; C11 on C10 axial | 5.03

### CP(C)[C@H]1[C@H]2CCNC[C@@H]2CC[C@H]1NN

1: C1-P2-C4-C5 -168°; C12-C13-N14-N15 -171°; C13-N14-N15-H38 -158°; P2 on C4 axial; C6 on C5 equatorial; C9 on C10 equatorial; N14 on C13 equatorial; C4 on C5 equatorial; C11 on C10 equatorial | 0.00
2: C1-P2-C4-C5 82°; C12-C13-N14-N15 -61°; C13-N14-N15-H38 -150°; P2 on C4 axial; C6 on C5 equatorial; C9 on C10 equatorial; N14 on C13 equatorial; C4 on C5 equatorial; C11 on C10 equatorial | 1.08
3: C1-P2-C4-C5 -164°; C12-C13-N14-N15 -69°; C13-N14-N15-H38 -151°; P2 on C4 axial; C6 on C5 equatorial; C9 on C10 equatorial; N14 on C13 equatorial; C4 on C5 equatorial; C11 on C10 equatorial | 1.20
4: C1-P2-C4-C5 78°; C12-C13-N14-N15 -175°; C13-N14-N15-H38 -152°; P2 on C4 axial; C6 on C5 equatorial; C9 on C10 equatorial; N14 on C13 equatorial; C4 on C5 equatorial; C11 on C10 equatorial | 3.17
5: C1-P2-C4-C5 77°; C12-C13-N14-N15 48°; C13-N14-N15-H38 40°; P2 on C4 axial; C6 on C5 equatorial; C9 on C10 equatorial; N14 on C13 equatorial; C4 on C5 equatorial; C11 on C10 equatorial | 3.99

### CP(C)[C@H]1[C@H]2CCNC[C@@H]2CC[C@@H]1NN

1: C1-P2-C4-C5 -91°; C12-C13-N14-N15 161°; C13-N14-N15-H38 -30° | 0.00
2: C1-P2-C4-C5 -174°; C12-C13-N14-N15 62°; C13-N14-N15-H38 -88° | 0.01
3: C1-P2-C4-C5 -88°; C12-C13-N14-N15 -71°; C13-N14-N15-H38 149° | 0.89
4: C1-P2-C4-C5 -72°; C12-C13-N14-N15 65°; C13-N14-N15-H38 87° | 1.21
5: C1-P2-C4-C5 65°; C12-C13-N14-N15 74°; C13-N14-N15-H38 -156° | 1.74

### O=C(O)COCOCS

1: O1-C2-O3-H10 178°; O1-C2-C4-O5 169°; C2-C4-O5-C6 -91°; C4-O5-C6-O7 -69°; O5-C6-O7-C8 -67°; hydrogen bond O3-H···O5 2.00 Å | 0.00
2: O1-C2-O3-H10 1°; O1-C2-C4-O5 11°; C2-C4-O5-C6 -71°; C4-O5-C6-O7 -131°; O5-C6-O7-C8 59° | 0.63
3: O1-C2-O3-H10 5°; O1-C2-C4-O5 -146°; C2-C4-O5-C6 77°; C4-O5-C6-O7 -68°; O5-C6-O7-C8 -73° | 0.84
4: O1-C2-O3-H10 1°; O1-C2-C4-O5 13°; C2-C4-O5-C6 91°; C4-O5-C6-O7 -60°; O5-C6-O7-C8 -96° | 1.16
5: O1-C2-O3-H10 180°; O1-C2-C4-O5 179°; C2-C4-O5-C6 -179°; C4-O5-C6-O7 65°; O5-C6-O7-C8 69°; hydrogen bond O3-H···O5 1.93 Å | 1.89